Isomers (calculated, isolated molecules, 298.15 K)

C12H15BN4O4S (±0.3 kcal/mol):

| isomer | ΔH relative to the lowest isomer listed (kcal/mol) |
| --- | --- |
| O=C[C@]1(CNc2ccc3nsnc3c2)C[C@H](B(O)O)OCN1 | 0.0 |
| O=C[C@]1(CNc2ccc3nsnc3c2)C[C@@H](B(O)O)OCN1 | 2.0 |

C2HF3O2 (±0.17 kcal/mol):

| isomer | ΔH relative to the lowest isomer listed (kcal/mol) |
| --- | --- |
| [O-]/[O+]=C/C(F)(F)F | 0.0 |
| [O-]/[O+]=C\C(F)(F)F | 0.7 |

C10H16O2 (±0.5 kcal/mol):

| isomer | ΔH relative to the lowest isomer listed (kcal/mol) |
| --- | --- |
| CC(=O)/C=C/C(=O)CC(C)(C)C | 0.0 |
| C=CCC(=O)O[C@H](C)CC(=C)C | 6.1 |
| C=CCC[C@H](OC(C)=O)C(=C)C | 6.6 |
| COC/C=C/C=C/C=C/COC | 51.7 |

C15H24BNO7 (±0.3 kcal/mol):

| isomer | ΔH relative to the lowest isomer listed (kcal/mol) |
| --- | --- |
| CC[C@]12O[C@]3(C(N)=O)C[C@@H](B(O)OC=O)C[C@]3(CO)[C@H]1[C@H]2CCO | 0.0 |
| CC[C@]12O[C@]3(C(N)=O)C[C@H](B(O)OC=O)C[C@]3(CO)[C@H]1[C@H]2CCO | 0.4 |

C12H12O3 (±0.7 kcal/mol):

| isomer | ΔH relative to the lowest isomer listed (kcal/mol) |
| --- | --- |
| CC(=O)CC(=O)c1cccc(C(C)=O)c1 | 0.0 |
| O=C[C@H](/C=C/c1ccccc1)CC(=O)O | 4.8 |
| O=C(O)C1=CCC[C@H]1Oc1ccccc1 | 6.0 |
| C=Cc1cccc(C(=O)CC(=O)OC)c1 | 10.4 |
| O=CC(=O)CCC(=O)Cc1ccccc1 | 14.7 |
| CC(=O)CC(=O)/C=C/Oc1ccccc1 | 22.7 |

C7H9NO4 (±0.2 kcal/mol):

| isomer | ΔH relative to the lowest isomer listed (kcal/mol) |
| --- | --- |
| O=C(O)/C=N/OC(=O)CC1CC1 | 0.0 |
| O=C(O)/C=N\OC(=O)CC1CC1 | 3.5 |

C7H13N (±0.18 kcal/mol):

| isomer | ΔH relative to the lowest isomer listed (kcal/mol) |
| --- | --- |
| CC/N=C/C1CCC1 | 0.0 |
| CC/N=C\C1CCC1 | 3.7 |

C10H9F2NO2 (±0.7 kcal/mol):

| isomer | ΔH relative to the lowest isomer listed (kcal/mol) |
| --- | --- |
| O=C(Cc1ccncc1)C(=O)CC(F)F | 0.0 |
| O=C(/C=C/[C@H](O)c1ccncc1)C(F)F | 17.0 |